**Reaction thermochemistry, computed (isolated molecules, 298.15 K, machine-learned potential, ±0.7 kcal/mol)**

reaction: type | ΔH (kcal/mol)
c1[nH]cc2c1CCCC1CCCCC21 + nitric acid, O[N+](=O)[O-] -> O=[N+]([O-])c1[nH]cc2c1CCCC1CCCCC21 + water, O: nitration of the aromatic ring with nitric acid | -32.6
COC(=O)c1cnn[nH]1 + chlorine, ClCl -> COC(=O)c1[nH]nnc1Cl + hydrogen chloride, Cl: chlorination of the aromatic ring | -24.9
O=CC(O)C(O)Cl + chlorine, ClCl -> O=CC(O)(Cl)C(O)Cl + hydrogen chloride, Cl: chlorination of a saturated carbon | -31.3
CC#CC=NOC(=O)CCN + hydrogen, [H][H] -> CC=CC=NOC(=O)CCN: hydrogenation of the C#C bond to C=C | -43.1
CN(C)c1c[nH]c2cc(C#N)ccc12 + chlorine, ClCl -> CN(CCl)c1c[nH]c2cc(C#N)ccc12 + hydrogen chloride, Cl: chlorination of a saturated carbon | -33.4
CS(=O)(=O)CNC(=O)c1cccc(C(F)(F)F)c1 + chlorine, ClCl -> CS(=O)(=O)CNC(=O)c1cccc(C(F)(F)F)c1Cl + hydrogen chloride, Cl: chlorination of the aromatic ring | -23.5